Bond dissociation enthalpy by substituent, calculated (gas phase, 298.15 K, machine-learned potential, ±0.6 kcal/mol):

substituent  molecule                     product                              bond dissociation enthalpy (kcal/mol)
phenyl       C#Cc1ccc2cc(-c3ccccc3)oc2c1  C#Cc1ccc2[c]c(-c3ccccc3)oc2c1 + [H]  119.9
isopropyl    C#Cc1ccc2cc(C(C)C)oc2c1      C#Cc1ccc2[c]c(C(C)C)oc2c1 + [H]      120.2
benzyl       C#Cc1ccc2cc(Cc3ccccc3)oc2c1  C#Cc1ccc2[c]c(Cc3ccccc3)oc2c1 + [H]  120.8
methoxy      C#Cc1ccc2cc(OC)oc2c1         C#Cc1ccc2[c]c(OC)oc2c1 + [H]         121.1
acetamido    C#Cc1ccc2cc(NC(C)=O)oc2c1    C#Cc1ccc2[c]c(NC(C)=O)oc2c1 + [H]    121.8

substituent  molecule                      product                              bond dissociation enthalpy (kcal/mol)
H            O=C(CO)Cc1ccc(F)cc1           O=[C]CO + [CH2]c1ccc(F)cc1           74.1
acetoxy      CC(=O)OC(O)C(=O)Cc1ccc(F)cc1  CC(=O)OC(O)[C]=O + [CH2]c1ccc(F)cc1  74.2
cyclopropyl  O=C(Cc1ccc(F)cc1)C(O)C1CC1    O=[C]C(O)C1CC1 + [CH2]c1ccc(F)cc1    74.5
ethynyl      C#CC(O)C(=O)Cc1ccc(F)cc1      C#CC(O)[C]=O + [CH2]c1ccc(F)cc1      75.9
carboxy      O=C(O)C(O)C(=O)Cc1ccc(F)cc1   O=[C]C(O)C(=O)O + [CH2]c1ccc(F)cc1   77.8